Enthalpies of isomers of C14H23F3O2S2 (calculated, isolated molecules, 298.15 K, ±0.013 eV)

isomer: enthalpy above the lowest of these (eV)
FC(F)(F)O[C@@H]1CSCC[C@H]1OCCC[C@H]1CCCCS1: 0.000
FC(F)(F)O[C@@H]1CSCC[C@@H]1OCCC[C@@H]1CCCCS1: 0.018
FC(F)(F)O[C@@H]1CSCC[C@@H]1OCCC[C@H]1CCCCS1: 0.058
FC(F)(F)O[C@@H]1CSCC[C@H]1OCCC[C@@H]1CCCCS1: 0.064